Conformers, computed (isolated molecules, atoms numbered as in the SMILES, hydrogens last, from a machine-learned potential, ±0.1 kcal/mol)

CS(=O)(=O)CNC(=O)OCCl:

| conformer | shape | ΔE (kcal/mol) |
| --- | --- | --- |
| 1 | C1-S2-C5-N6 -68°; S2-C5-N6-C7 97°; C5-N6-C7-O8 7°; N6-C7-O9-C10 -172°; C7-O9-C10-Cl11 85° | 0.00 |
| 2 | C1-S2-C5-N6 69°; S2-C5-N6-C7 -96°; C5-N6-C7-O8 -7°; N6-C7-O9-C10 178°; C7-O9-C10-Cl11 -180° | 2.09 |
| 3 | C1-S2-C5-N6 -67°; S2-C5-N6-C7 94°; C5-N6-C7-O8 -170°; N6-C7-O9-C10 180°; C7-O9-C10-Cl11 163° | 3.76 |
| 4 | C1-S2-C5-N6 65°; S2-C5-N6-C7 82°; C5-N6-C7-O8 -169°; N6-C7-O9-C10 177°; C7-O9-C10-Cl11 -88° | 4.37 |

CS(=O)(=O)CNC(=O)OCO:

| conformer | shape | ΔE (kcal/mol) |
| --- | --- | --- |
| 1 | C1-S2-C5-N6 67°; S2-C5-N6-C7 -98°; C5-N6-C7-O8 -8°; N6-C7-O9-C10 177°; C7-O9-C10-O11 67°; hydrogen bond O11-H···O8 2.21 Å | 0.00 |
| 2 | C1-S2-C5-N6 -69°; S2-C5-N6-C7 98°; C5-N6-C7-O8 5°; N6-C7-O9-C10 180°; C7-O9-C10-O11 68°; hydrogen bond O11-H···O8 2.22 Å | 0.14 |
| 3 | C1-S2-C5-N6 -66°; S2-C5-N6-C7 99°; C5-N6-C7-O8 -172°; N6-C7-O9-C10 178°; C7-O9-C10-O11 -66°; hydrogen bond O11-H···O8 2.20 Å | 2.24 |
| 4 | C1-S2-C5-N6 178°; S2-C5-N6-C7 -98°; C5-N6-C7-O8 -15°; N6-C7-O9-C10 -179°; C7-O9-C10-O11 -68°; hydrogen bond O11-H···O8 2.21 Å | 2.90 |

CS(=O)(=O)COC(=O)NCC(=O)O:

| conformer | shape | ΔE (kcal/mol) |
| --- | --- | --- |
| 1 | C1-S2-C5-O6 65°; S2-C5-O6-C7 -98°; C5-O6-C7-O8 -4°; O6-C7-N9-C10 -165°; C7-N9-C10-C11 69° | 0.00 |
| 2 | C1-S2-C5-O6 -71°; S2-C5-O6-C7 100°; C5-O6-C7-O8 7°; O6-C7-N9-C10 21°; C7-N9-C10-C11 59° | 0.40 |
| 3 | C1-S2-C5-O6 -106°; S2-C5-O6-C7 75°; C5-O6-C7-O8 6°; O6-C7-N9-C10 177°; C7-N9-C10-C11 -179° | 1.22 |
| 4 | C1-S2-C5-O6 64°; S2-C5-O6-C7 100°; C5-O6-C7-O8 13°; O6-C7-N9-C10 177°; C7-N9-C10-C11 -170° | 1.66 |

CS(=O)(=O)COC(=O)NCC1CC1:

| conformer | shape | ΔE (kcal/mol) |
| --- | --- | --- |
| 1 | C1-S2-C5-O6 66°; S2-C5-O6-C7 -96°; C5-O6-C7-O8 -2°; O6-C7-N9-C10 -171°; C7-N9-C10-C11 88° | 0.00 |
| 2 | C1-S2-C5-O6 -66°; S2-C5-O6-C7 97°; C5-O6-C7-O8 1°; O6-C7-N9-C10 -171°; C7-N9-C10-C11 84° | 0.50 |
| 3 | C1-S2-C5-O6 75°; S2-C5-O6-C7 -94°; C5-O6-C7-O8 0°; O6-C7-N9-C10 -170°; C7-N9-C10-C11 88° | 0.53 |
| 4 | C1-S2-C5-O6 -66°; S2-C5-O6-C7 99°; C5-O6-C7-O8 1°; O6-C7-N9-C10 14°; C7-N9-C10-C11 91° | 0.71 |

CS(=O)(=O)COC(=O)NCCN:

| conformer | shape | ΔE (kcal/mol) |
| --- | --- | --- |
| 1 | C1-S2-C5-O6 66°; S2-C5-O6-C7 94°; C5-O6-C7-O8 18°; O6-C7-N9-C10 165°; C7-N9-C10-C11 -89° | 0.00 |
| 2 | C1-S2-C5-O6 -103°; S2-C5-O6-C7 77°; C5-O6-C7-O8 8°; O6-C7-N9-C10 21°; C7-N9-C10-C11 80° | 0.15 |
| 3 | C1-S2-C5-O6 -66°; S2-C5-O6-C7 98°; C5-O6-C7-O8 1°; O6-C7-N9-C10 -177°; C7-N9-C10-C11 99° | 0.87 |
| 4 | C1-S2-C5-O6 -105°; S2-C5-O6-C7 76°; C5-O6-C7-O8 6°; O6-C7-N9-C10 8°; C7-N9-C10-C11 99° | 0.95 |
| 5 | C1-S2-C5-O6 -78°; S2-C5-O6-C7 91°; C5-O6-C7-O8 2°; O6-C7-N9-C10 174°; C7-N9-C10-C11 -77° | 1.11 |

CS(=O)(=O)COC(=O)NCF:

| conformer | shape | ΔE (kcal/mol) |
| --- | --- | --- |
| 1 | C1-S2-C5-O6 68°; S2-C5-O6-C7 -97°; C5-O6-C7-O8 -1°; O6-C7-N9-C10 -169°; C7-N9-C10-F11 83° | 0.00 |
| 2 | C1-S2-C5-O6 -71°; S2-C5-O6-C7 96°; C5-O6-C7-O8 -1°; O6-C7-N9-C10 -170°; C7-N9-C10-F11 85° | 0.28 |
| 3 | C1-S2-C5-O6 -71°; S2-C5-O6-C7 96°; C5-O6-C7-O8 0°; O6-C7-N9-C10 -12°; C7-N9-C10-F11 -79° | 1.14 |
| 4 | C1-S2-C5-O6 -77°; S2-C5-O6-C7 93°; C5-O6-C7-O8 -1°; O6-C7-N9-C10 -12°; C7-N9-C10-F11 -79° | 1.17 |
| 5 | C1-S2-C5-O6 -58°; S2-C5-O6-C7 105°; C5-O6-C7-O8 7°; O6-C7-N9-C10 23°; C7-N9-C10-F11 73° | 1.37 |